# Conformers (calculated, isolated molecules, atoms numbered as in the SMILES, hydrogens last, from a machine-learned potential, ±0.1 kcal/mol)

## CC(=O)[C@@H]1CCC=C[C@@H]1CO

conformer: shape | ΔE (kcal/mol)
- 1: C1-C2-C4-C5 -153°; C8-C9-C10-O11 163°; C9-C10-O11-H25 94°; hydrogen bond O11-H···O3 2.27 Å | 0.00
- 2: C1-C2-C4-C5 -141°; C8-C9-C10-O11 -71°; C9-C10-O11-H25 -76°; hydrogen bond O11-H···O3 2.04 Å | 0.83
- 3: C1-C2-C4-C5 -55°; C8-C9-C10-O11 141°; C9-C10-O11-H25 57°; hydrogen bond O11-H···O3 1.87 Å | 1.29
- 4: C1-C2-C4-C5 24°; C8-C9-C10-O11 -63°; C9-C10-O11-H25 55° | 1.45
- 5: C1-C2-C4-C5 32°; C8-C9-C10-O11 178°; C9-C10-O11-H25 76°; hydrogen bond O11-H···O3 2.02 Å | 1.58

## CC(=O)[C@@H]1CCC=C[C@@H]1F

conformer: shape; ΔE (kcal/mol)
- 1: C1-C2-C4-C5 173°; 0.00
- 2: C1-C2-C4-C5 28°; 0.59
- 3: C1-C2-C4-C5 168°; 1.71

## CC(=O)[C@@H]1CCC=C[C@@H]1c1ccc(Cl)cc1

conformer: shape | ΔE (kcal/mol)
- 1: C1-C2-C4-C5 22°; C8-C9-C10-C11 145° | 0.00
- 2: C1-C2-C4-C5 27°; C8-C9-C10-C11 -38° | 1.39
- 3: C1-C2-C4-C5 -131°; C8-C9-C10-C11 145° | 1.48
- 4: C1-C2-C4-C5 -169°; C8-C9-C10-C11 132° | 1.60